Reaction enthalpies from bond strengths (calculated, gas phase, 298.15 K, bond dissociation enthalpies in kcal/mol, machine-learned potential, ±0.5 kcal/mol)

CC(C)CNC(=O)CS + bromine, BrBr → CC(Br)CNC(=O)CS + bromomethane, CBr: ΔH -7.8 kcal/mol
  broken: C-C in CC(C)CNC(=O)CS 90.2, Br-Br in bromine, BrBr 46.0
  formed: C-Br in CC(Br)CNC(=O)CS 73.8, C-Br in bromomethane, CBr 70.2